# Enthalpies of isomers of C18H20, computed (isolated molecules, 298.15 K, machine-learned potential, ±1.2 kJ/mol)

isomer,enthalpy above the lowest of these (kJ/mol)
CC(C)c1cccc(/C=C/Cc2ccccc2)c1,0
CC(C)c1cccc(/C=C\Cc2ccccc2)c1,2